Conformers of CC[C@H]1CC[C@@H](Br)[C@H](Br)C1 (calculated, isolated molecules, atoms numbered as in the SMILES, hydrogens last, machine-learned potential, ±0.1 kcal/mol)

conformer: shape | relative energy (kcal/mol)
1: C1-C2-C3-C4 174°; C2 on C3 equatorial; Br7 on C6 axial; Br9 on C8 axial | 0.00
2: C1-C2-C3-C4 -63°; C2 on C3 equatorial; Br7 on C6 axial; Br9 on C8 axial | 0.78
3: C1-C2-C3-C4 174°; C2 on C3 axial; Br7 on C6 equatorial; Br9 on C8 equatorial | 2.94
4: C1-C2-C3-C4 61°; C2 on C3 axial; Br7 on C6 equatorial; Br9 on C8 equatorial | 2.94
5: C1-C2-C3-C4 -78°; C2 on C3 axial; Br7 on C6 equatorial; Br9 on C8 equatorial | 6.73